Computed geometry (gas phase, Å, at the energy minimum)

31
C8H11N7O5
N 2.00 2.57 0.76
H -1.69 -1.24 -1.17
N 2.90 3.53 1.03
H -0.86 -3.31 -1.80
H 2.48 0.12 -1.49
C -1.06 -1.12 0.91
H -2.00 -1.22 4.76
O -0.44 1.06 0.75
H 1.10 2.53 1.20
N 3.93 3.27 0.30
H -0.21 -3.57 -0.16
O -1.57 -2.00 1.85
O -2.04 -1.86 4.04
C -0.00 -3.14 -1.14
H 0.88 -3.61 -1.57
H 1.71 -0.23 0.06
O 0.60 0.90 -1.30
C -0.82 -1.04 -0.55
O 0.29 -1.76 -1.04
C 1.85 0.53 -0.71
N -1.22 0.00 2.85
N 3.73 2.16 -0.46
C 2.52 1.74 -0.15
N -1.83 0.77 -2.54
H -1.54 2.17 -1.10
N -1.68 1.17 -1.19
H -1.20 1.27 -3.15
H -2.78 0.97 -2.82
C -1.61 -1.24 2.95
C -0.87 0.04 1.52
C -0.54 0.52 -0.62

Structure: CO[C@H]1c2oc(O)nc2O[C@@]1(NN)OCc1nnn[nH]1

32
C9H15N3O4S
H 2.54 1.33 -0.24
O -1.59 -0.54 -2.99
H -0.35 2.17 -2.54
N -1.30 2.37 -2.81
H 2.40 0.91 -1.96
H 3.70 -1.94 1.98
C 0.45 -0.29 -0.73
N 1.37 -1.90 3.89
N -0.81 -0.87 1.94
H -3.23 1.95 -2.13
H 1.95 2.54 -1.40
S -2.15 -0.04 -1.76
O 0.60 1.11 -0.95
H -1.20 -1.64 -0.48
C -2.19 1.78 -1.87
O 2.46 -1.14 0.52
H -1.45 1.97 -3.73
H -0.99 -0.54 2.88
C 0.55 -1.03 1.69
C 2.69 -1.62 1.77
H 0.60 -2.55 4.01
H 2.19 -2.28 4.32
H 0.77 -0.83 -1.62
H -2.54 -0.14 1.03
C 1.14 -0.79 0.49
C -1.46 -0.05 0.93
H -2.01 2.15 -0.86
O -3.46 -0.45 -1.33
H -1.17 1.00 1.02
C 1.57 -1.58 2.54
C -1.03 -0.56 -0.45
C 1.95 1.49 -1.14

Structure: CO[C@H]1c2occ(N)c2NC[C@H]1S(=O)(=O)CN

32
C9H15N3O4S
H -1.56 1.19 -1.10
S 0.59 2.50 0.08
C 0.25 -1.17 0.34
C 1.75 0.15 -0.95
H 2.69 0.69 -0.85
C 0.15 1.88 1.73
C -2.04 -0.49 -3.03
H 1.76 -0.45 -1.86
C -1.61 -2.15 1.03
H -2.86 0.20 -2.81
H 0.80 1.72 -2.03
H 2.24 -1.44 0.28
C -0.76 0.47 -1.30
C -0.27 -2.15 1.25
C -0.80 -0.65 -0.34
O -0.48 3.37 -0.33
H -2.22 -1.43 -2.50
H 1.62 0.54 2.00
H -0.24 2.79 2.19
N 1.56 -0.69 0.24
H -2.00 -0.68 -4.09
H -0.01 -3.62 2.59
O -1.96 -1.25 0.07
N 0.53 -2.95 2.08
H -2.41 -2.73 1.46
N 1.22 1.32 2.50
H -0.67 1.18 1.59
O -0.80 0.08 -2.66
C 0.61 1.15 -1.12
H 1.95 2.01 2.62
H 1.05 -2.39 2.74
O 1.94 2.99 0.15

Structure: CO[C@H]1c2occ(N)c2NC[C@@H]1S(=O)(=O)CN